Computed tautomeric equilibria (gas phase, 298.15 K, machine-learned potential, ±0.02 eV):

{"tautomer_a": "CSC=C(O)CC(F)(F)F", "tautomer_b": "CSCC(=O)CC(F)(F)F", "delta_h_a_to_b_ev": -0.236, "delta_g_a_to_b_ev": -0.240}
{"tautomer_a": "CSCC(O)=CC(F)(F)F", "tautomer_b": "CSCC(=O)CC(F)(F)F", "delta_h_a_to_b_ev": -0.411, "delta_g_a_to_b_ev": -0.422}
{"tautomer_a": "CC(=O)OC=CC=C(O)O", "tautomer_b": "CC(=O)OC=CCC(=O)O", "delta_h_a_to_b_ev": -0.865, "delta_g_a_to_b_ev": -0.857}
{"tautomer_a": "C=C(O)OC=CCC(=O)O", "tautomer_b": "CC(=O)OC=CCC(=O)O", "delta_h_a_to_b_ev": -1.121, "delta_g_a_to_b_ev": -1.148}
{"tautomer_a": "C=C(O)OC=CC=C(O)O", "tautomer_b": "CC(=O)OC=CCC(=O)O", "delta_h_a_to_b_ev": -1.951, "delta_g_a_to_b_ev": -2.009}
{"tautomer_a": "S=C1COC=C1C1CC1", "tautomer_b": "Sc1cocc1C1CC1", "delta_h_a_to_b_ev": -0.201, "delta_g_a_to_b_ev": -0.220}